Calculated conformers of CN(C#Cc1ccccc1)c1ncc([N+](=O)[O-])nc1CN (isolated molecules, atoms numbered as in the SMILES, hydrogens last, ±0.1 kcal/mol)

conformer: shape | ΔE (kcal/mol)
- 1: C1-N2-C11-N12 6°; C13-C14-N15-O16 180°; N18-C19-C20-N21 -18°; C19-C20-N21-H33 -63° | 0.00
- 2: C1-N2-C11-N12 7°; C13-C14-N15-O16 2°; N18-C19-C20-N21 -21°; C19-C20-N21-H33 -62° | 0.38
- 3: C1-N2-C11-N12 -8°; C13-C14-N15-O16 -178°; N18-C19-C20-N21 -73°; C19-C20-N21-H33 63° | 0.88